Electron affinities of radicals, computed (gas phase, 298.15 K, machine-learned potential, ±2 kJ/mol)

radical	anion	electron affinity (kJ/mol)
CC(C)(C)C1=Cc2cccc(Cl)c2[N]1	CC(C)(C)c1cc2cccc(Cl)c2[n-]1	264.8
CC(C)(C)c1cc2cccc([NH])c2[nH]1	CC(C)(C)c1cc2cccc([NH-])c2[nH]1	150.4
CC(C)(C)C1=Cc2cccc(N)c2[N]1	CC(C)(C)c1cc2cccc(N)c2[n-]1	226.3
CC(C)(C)c1cc2cccc([O])c2[nH]1	CC(C)(C)c1cc2cccc([O-])c2[nH]1	198.0
CC(C)(C)C1=Cc2cccc(O)c2[N]1	CC(C)(C)c1cc2cccc(O)c2[n-]1	248.3
[CH2]S(=O)(=O)c1cccc2cc(C(C)(C)C)[nH]c12	[CH2-]S(=O)(=O)c1cccc2cc(C(C)(C)C)[nH]c12	237.6
CC(C)(C)C1=Cc2cccc(S(C)(=O)=O)c2[N]1	CC(C)(C)c1cc2cccc(S(C)(=O)=O)c2[n-]1	302.0
CC(C)(C)c1cc2cccc([S])c2[nH]1	CC(C)(C)c1cc2cccc([S-])c2[nH]1	228.8
CC(C)(C)C1=Cc2cccc(S)c2[N]1	CC(C)(C)c1cc2cccc(S)c2[n-]1	268.6
CC(C)(C)C1=Cc2ccccc2[N]1	CC(C)(C)c1cc2ccccc2[n-]1	238.1
CC(C)(C)c1cccc2c1[N]C(Br)=C2	CC(C)(C)c1cccc2cc(Br)[n-]c12	276.0